## Computed reaction enthalpies from bond strengths (gas phase, 298.15 K, bond dissociation enthalpies in kJ/mol, ±2 kJ/mol)

COC(=N)CC(=O)O + methane (C) → CCC(=N)OC + formic acid (O=CO); broken C-C in COC(=N)CC(=O)O 358.0, C-H in methane (C) 438.0; formed C-C in CCC(=N)OC 349.5, C-H in formic acid (O=CO) 411.6; ΔH 796.0 - 761.1 = 34.9 kJ/mol